Geometry and vibrations, computed (isolated molecules, Å, at the energy minimum):

N=C(CC(N)=O)OCCCl, C5H9ClN2O2

Harmonic vibrations (cm^-1): 37, 45, 72, 82, 138, 192, 251, 312, 365, 395, 437, 469, 524, 553, 631, 675, 694, 748, 825, 860, 903, 925, 969, 987, 1050, 1087, 1114, 1125, 1190, 1230, 1294, 1306, 1342, 1369, 1396, 1435, 1471, 1483, 1486, 1627, 1715, 1770, 3075, 3080, 3104, 3147, 3156, 3176, 3532, 3585, 3725
Zero-point energy: 395.7 kJ/mol
Entropy at 298.15 K (vibrations below 60 cm^-1 counted as 60): 435.8 J/(mol K)
Rotational constants (GHz): 1.663, 0.736, 0.565

19
N=C(CC(N)=O)OCCCl C5H9ClN2O2
C -1.0234 1.4165 0.8881
H 1.6402 -1.9453 -2.3680
C -0.4217 0.8595 2.1767
C 1.1866 -1.5050 -1.4847
C -0.1483 -0.8979 -1.8342
O -0.7704 -0.2967 -0.6982
H 0.7453 2.4463 -0.6415
N 0.5530 1.5337 -1.0390
H 1.8537 -0.7651 -1.0568
H -0.9628 2.4975 0.9606
H -0.2749 -1.0367 1.3576
N -0.1521 -0.4651 2.1746
Cl 0.9992 -2.8164 -0.2839
H -2.0724 1.1219 0.8489
H -0.8447 -1.6617 -2.1679
H 0.2631 -0.8584 2.9990
O -0.2317 1.5802 3.1362
C -0.3352 0.9402 -0.3574
H -0.0037 -0.1476 -2.6101

CC(=O)[C@]1(CN)CO[C@H]2C[C@H](C(C)C)O[C@@H]21, C12H21NO3

Harmonic vibrations (cm^-1): 40, 62, 78, 88, 120, 131, 152, 171, 182, 227, 243, 250, 259, 271, 297, 309, 340, 361, 368, 400, 412, 489, 518, 551, 558, 609, 656, 679, 698, 750, 778, 842, 894, 901, 914, 930, 956, 965, 972, 978, 988, 1033, 1049, 1054, 1060, 1066, 1116, 1134, 1142, 1153, 1174, 1184, 1198, 1215, 1219, 1227, 1264, 1272, 1275, 1291, 1328, 1332, 1349, 1375, 1382, 1384, 1390, 1402, 1407, 1418, 1425, 1427, 1441, 1480, 1490, 1494, 1498, 1503, 1508, 1516, 1521, 1526, 1664, 1764, 2955, 2988, 3015, 3026, 3029, 3036, 3040, 3048, 3058, 3072, 3081, 3110, 3113, 3116, 3118, 3122, 3128, 3129, 3160, 3503, 3589
Zero-point energy: 855.2 kJ/mol
Entropy at 298.15 K (vibrations below 60 cm^-1 counted as 60): 535.6 J/(mol K)
Rotational constants (GHz): 0.864, 0.396, 0.348

37
CC(=O)[C@]1(CN)CO[C@H]2C[C@H](C(C)C)O[C@@H]21 C12H21NO3
C 2.6336 -0.0669 -0.8119
C 1.6308 0.6856 0.1306
C 0.8418 1.7675 -0.6151
H 1.5695 1.6103 2.0722
C -1.2155 -1.6645 0.4083
H 0.2749 -0.6377 -1.6315
H 1.1891 -1.1004 1.2135
H 3.6117 2.7586 1.8376
O -0.6655 -0.3466 0.7199
H 0.3646 -3.1587 0.0637
H -3.5628 -1.3425 1.7529
N 3.1908 2.3561 1.0114
H -1.9659 -1.2253 -2.2635
H 2.8386 0.4111 1.8638
H 2.7509 0.4858 -1.7427
H 3.9522 2.0372 0.4255
C 2.3185 1.2411 1.3709
C -2.6020 -1.4863 -0.1909
O 0.8348 1.8161 -1.8259
H -0.5718 2.1698 0.9388
H 3.6018 -0.2052 -0.3314
H -0.6550 -2.8754 -1.3587
H -3.1664 0.2111 1.0169
H -1.3105 -2.2036 1.3551
H -3.5909 -0.6484 -1.9143
H -2.9792 -2.4987 -0.3707
C 0.7347 -1.2502 -0.8487
O 2.1154 -1.3896 -1.0969
C -3.5231 -0.7971 0.8096
H -4.5360 -0.7257 0.4149
C -0.1758 -2.4025 -0.5046
H 0.7086 3.3808 0.7616
C 0.0321 2.7216 0.2188
C -2.5809 -0.7288 -1.5133
C 0.7042 -0.4873 0.4387
H -0.6051 3.3096 -0.4349
H -2.1923 0.2790 -1.3698

CC(=O)[C@]1(CN)CO[C@@H]2C[C@H](C(C)C)O[C@@H]21, C12H21NO3

Harmonic vibrations (cm^-1): 39, 52, 57, 76, 125, 145, 162, 175, 191, 219, 226, 233, 262, 279, 296, 320, 342, 363, 371, 413, 442, 470, 494, 514, 585, 603, 636, 674, 783, 805, 849, 857, 864, 916, 932, 934, 940, 948, 974, 980, 994, 1022, 1033, 1055, 1060, 1077, 1086, 1108, 1132, 1160, 1172, 1185, 1190, 1207, 1220, 1236, 1258, 1268, 1296, 1308, 1320, 1322, 1348, 1351, 1354, 1370, 1382, 1391, 1399, 1406, 1420, 1422, 1428, 1475, 1486, 1488, 1496, 1498, 1501, 1512, 1520, 1521, 1657, 1754, 2957, 3019, 3027, 3030, 3031, 3033, 3036, 3044, 3057, 3089, 3092, 3101, 3106, 3118, 3123, 3128, 3132, 3136, 3164, 3517, 3604
Zero-point energy: 855.2 kJ/mol
Entropy at 298.15 K (vibrations below 60 cm^-1 counted as 60): 537.6 J/(mol K)
Rotational constants (GHz): 0.959, 0.366, 0.302

37
CC(=O)[C@]1(CN)CO[C@@H]2C[C@H](C(C)C)O[C@@H]21 C12H21NO3
O -0.1686 0.4110 -0.6798
O -0.6169 -0.9559 2.2059
H 0.4315 2.6624 2.4061
C 0.8212 0.7486 1.5156
C -1.3800 -0.2281 1.2509
H -2.9953 -1.0620 -3.2010
H -2.2289 0.2035 1.7780
C 2.8307 0.1686 -0.0562
C 0.7607 -0.7225 1.9284
H 3.6271 0.6691 -0.5983
C -0.9870 -1.0471 -2.3992
H -0.8675 1.8413 0.6386
C -2.2175 -1.7768 -2.9250
H -2.0925 0.5097 -1.4213
C 0.6504 1.6463 2.7432
H 1.1004 -1.3760 1.1204
H 3.2585 -0.5738 0.6195
H -1.1115 0.6091 -3.7803
C -0.3889 -0.1502 -3.4751
N 1.8359 1.5648 3.5919
C 2.0628 1.1860 0.7393
H 1.6230 1.8830 4.5261
H -0.2381 -1.7859 -2.0952
H -0.1262 -0.7344 -4.3569
H -0.2063 1.2816 3.3104
H -1.9660 -2.3514 -3.8154
H 0.5030 0.3583 -3.1160
C -0.4375 0.8357 0.6468
O 2.4183 2.3457 0.7875
H -2.8776 -1.2683 0.0304
C -1.8092 -1.0663 0.0403
C -1.3407 -0.2501 -1.1595
H -1.2758 -2.0180 0.0715
H 1.3272 -0.9246 2.8335
H 2.1624 -0.3479 -0.7425
H -2.6333 -2.4627 -2.1880
H 2.5525 2.1772 3.2255

CC(C)CSCC(N)=O, C6H13NOS

Harmonic vibrations (cm^-1): 12, 33, 58, 136, 165, 222, 243, 256, 298, 340, 358, 409, 418, 432, 516, 564, 663, 741, 799, 819, 861, 879, 928, 936, 970, 978, 1097, 1110, 1143, 1183, 1204, 1248, 1264, 1289, 1366, 1375, 1381, 1406, 1422, 1456, 1464, 1495, 1499, 1510, 1518, 1615, 1767, 3027, 3028, 3032, 3040, 3072, 3086, 3100, 3106, 3115, 3122, 3141, 3586, 3726
Zero-point energy: 496.6 kJ/mol
Entropy at 298.15 K (vibrations below 60 cm^-1 counted as 60): 438.9 J/(mol K)
Rotational constants (GHz): 1.946, 0.854, 0.722

22
CC(C)CSCC(N)=O C6H13NOS
C -0.2820 -0.2942 -1.2036
H 0.1708 1.5117 2.9156
H -2.0399 0.3166 -2.3075
C 1.5219 -0.1605 1.5105
H 1.6678 -1.0352 0.8835
H -1.0538 0.7836 0.5040
H -2.3984 -0.6843 -0.8961
H 0.4044 0.7536 -2.9611
C -0.2985 0.9156 -0.2732
C 0.3995 -0.4765 2.4855
H 0.0161 -1.1700 -0.6212
S 1.2737 1.3286 0.5238
C -1.6976 -0.5356 -1.7173
O -0.0129 -1.6114 2.6251
H 0.6830 -0.9877 -3.0077
H 2.4388 0.0147 2.0742
N -0.0590 0.5777 3.2049
H 1.7079 0.0466 -2.0065
H -0.8394 0.4230 3.8163
H -1.7309 -1.4188 -2.3541
C 0.6902 -0.1120 -2.3594
H -0.5617 1.8144 -0.8358

C=C[C@H]1C[C@H]([N+](=O)[O-])CN1C(C)C, C9H16N2O2

Harmonic vibrations (cm^-1): 22, 34, 50, 76, 89, 190, 202, 224, 232, 260, 296, 311, 342, 355, 394, 461, 478, 492, 590, 658, 689, 710, 756, 807, 879, 884, 926, 948, 949, 959, 968, 997, 1007, 1024, 1062, 1096, 1110, 1151, 1156, 1171, 1215, 1228, 1255, 1261, 1293, 1309, 1322, 1332, 1345, 1364, 1372, 1388, 1402, 1408, 1413, 1426, 1468, 1475, 1492, 1498, 1510, 1514, 1521, 1611, 1696, 2979, 2992, 3037, 3041, 3048, 3076, 3104, 3112, 3117, 3121, 3128, 3141, 3142, 3151, 3160, 3238
Zero-point energy: 656.2 kJ/mol
Entropy at 298.15 K (vibrations below 60 cm^-1 counted as 60): 485.2 J/(mol K)
Rotational constants (GHz): 1.076, 0.578, 0.456

29
C=C[C@H]1C[C@H]([N+](=O)[O-])CN1C(C)C C9H16N2O2
H -1.5997 -3.2302 -0.9777
N 2.6599 0.8007 1.6471
H -2.3501 1.5308 0.2889
H -0.4976 1.7782 2.0059
C -0.8264 -1.2340 -0.7486
H 1.0955 -1.7273 -1.6538
H -0.2028 -3.1376 0.0847
C -1.6976 2.3780 -1.5206
H -1.7654 -0.8021 -1.1017
H -2.6479 2.8311 -1.7623
C 1.2079 0.4895 1.8535
H -0.8840 2.5214 -2.2198
O 3.4191 0.6021 2.5827
H 0.3095 -0.3169 -2.3702
C -1.1196 -2.6254 -0.2097
H 1.6602 -0.9662 0.3270
N -0.3906 -0.3591 0.3437
C -1.5259 1.6757 -0.4023
C -0.2303 1.0539 0.0000
H 0.5132 1.2099 -0.7938
C 0.3235 1.6136 1.3095
H -1.7793 -2.5703 0.6547
H 0.8678 2.5447 1.1754
O 2.9934 1.2149 0.5466
C 0.1331 -1.2999 -1.9364
H -0.2921 -1.9346 -2.7133
C 0.8382 -0.7505 1.0210
H 1.1102 0.3333 2.9209
H 0.6777 -1.6237 1.6489

C=C[C@H]1C[C@@H]([N+](=O)[O-])CN1C(C)C, C9H16N2O2

Harmonic vibrations (cm^-1): 26, 54, 82, 95, 105, 170, 207, 222, 251, 280, 292, 325, 351, 363, 396, 426, 476, 486, 608, 669, 698, 741, 747, 827, 863, 896, 917, 932, 946, 968, 970, 1000, 1024, 1042, 1052, 1084, 1114, 1127, 1152, 1190, 1208, 1218, 1247, 1258, 1293, 1322, 1329, 1337, 1342, 1350, 1371, 1373, 1394, 1407, 1417, 1420, 1466, 1480, 1492, 1502, 1507, 1523, 1525, 1612, 1688, 2943, 2961, 3040, 3043, 3075, 3088, 3116, 3118, 3123, 3129, 3134, 3136, 3142, 3158, 3164, 3231
Zero-point energy: 657.1 kJ/mol
Entropy at 298.15 K (vibrations below 60 cm^-1 counted as 60): 478.3 J/(mol K)
Rotational constants (GHz): 1.223, 0.565, 0.446

29
C=C[C@H]1C[C@@H]([N+](=O)[O-])CN1C(C)C C9H16N2O2
H -1.7680 2.4016 -0.7873
H 2.2840 -2.3258 -2.0944
H 2.3399 -0.7120 1.2841
N -2.2007 1.0293 -2.2575
H -2.1668 0.6576 0.7583
H 1.7993 0.8081 -0.2652
C 0.1393 1.5414 -1.4586
H 1.7124 0.3812 2.5279
C -1.4330 0.3919 0.0030
H 1.7454 -1.3668 2.8027
C 0.9985 -0.8262 -1.3541
C 2.1830 -1.4083 -1.5329
C 0.8216 0.4652 -0.6027
H 0.5095 2.5255 -1.1808
C 1.5817 -0.5924 2.0545
H -0.5787 -1.4378 3.3696
N -0.0864 0.3844 0.5570
H -1.8507 -0.8861 2.2918
C 0.1733 -0.7104 1.4939
H 0.3084 1.3891 -2.5215
H -0.8244 0.2956 3.1180
C -1.3479 1.4531 -1.0995
H 0.0830 -1.6773 0.9742
H -1.7208 -0.5749 -0.4360
H 0.1102 -1.2735 -1.7860
H 3.0883 -0.9728 -1.1274
C -0.8376 -0.6803 2.6314
O -1.7949 0.1155 -2.9596
O -3.2682 1.6046 -2.4028